Isomers of C7H11NS (calculated, isolated molecules, 298.15 K, ±1.7 kJ/mol)

| isomer | relative enthalpy (kJ/mol) |
| --- | --- |
| CC(C)c1ccc(S)[nH]1 | 0.0 |
| C[C@H](CN)c1cccs1 | 12.1 |
| C#C[C@H]1CCN(SC)C1 | 231.0 |
| C=C(C)CSCCC#N | 66.7 |
| C#CN1CCC(S)CC1 | 194.1 |
| CCc1ccc(SC)[nH]1 | 19.7 |
| NCCCc1cccs1 | 19.9 |
| C#C[C@H]1CCC[C@H](S)N1 | 165.1 |
| C#CC1CCN(S)CC1 | 204.6 |
| CSC[C@H](C#N)C1CC1 | 110.9 |
| N#CCSCC1CCC1 | 109.8 |
| C#CN1CC[C@H](SC)C1 | 225.7 |